Conformers (computed, isolated molecules, atoms numbered as in the SMILES, hydrogens last, machine-learned potential, ±0.1 kcal/mol)

C#C[C@]1(S(C)(=O)=O)CCC[C@@H](B(O)O)C[C@H]1N(C)c1nc[nH]n1:

conformer: shape, ΔE (kcal/mol)
1: C2-C3-S4-C5 44°; C10-C11-B12-O13 -65°; C11-B12-O13-H35 178°; C11-B12-O14-H36 1°; C15-C16-N17-C18 32°, 0.00
2: C2-C3-S4-C5 -65°; C10-C11-B12-O13 -7°; C11-B12-O13-H35 2°; C11-B12-O14-H36 179°; C15-C16-N17-C18 39°, 2.68
3: C2-C3-S4-C5 45°; C10-C11-B12-O13 -76°; C11-B12-O13-H35 -3°; C11-B12-O14-H36 2°; C15-C16-N17-C18 30°, 2.73
4: C2-C3-S4-C5 64°; C10-C11-B12-O13 -67°; C11-B12-O13-H35 178°; C11-B12-O14-H36 -179°; C15-C16-N17-C18 51°, 3.63
5: C2-C3-S4-C5 -173°; C10-C11-B12-O13 -129°; C11-B12-O13-H35 -178°; C11-B12-O14-H36 179°; C15-C16-N17-C18 -107°, 5.94

CC[C@]1(NCc2ccccc2)C[C@@H]1NN:

1: C1-C2-C3-N4 61°; C2-C3-N4-C5 56°; C3-N4-C5-C6 175°; N4-C5-C6-C7 -53°; C12-C13-N14-N15 -161°, 0.00
2: C1-C2-C3-N4 63°; C2-C3-N4-C5 73°; C3-N4-C5-C6 -65°; N4-C5-C6-C7 -62°; C12-C13-N14-N15 -159°, 1.04
3: C1-C2-C3-N4 -53°; C2-C3-N4-C5 -60°; C3-N4-C5-C6 -179°; N4-C5-C6-C7 -129°; C12-C13-N14-N15 -162°, 1.09
4: C1-C2-C3-N4 59°; C2-C3-N4-C5 57°; C3-N4-C5-C6 173°; N4-C5-C6-C7 -52°; C12-C13-N14-N15 -158°, 1.13
5: C1-C2-C3-N4 57°; C2-C3-N4-C5 57°; C3-N4-C5-C6 76°; N4-C5-C6-C7 56°; C12-C13-N14-N15 -151°, 1.33

O=CC/C=C\C(F)(F)F:

1: O1-C2-C3-C4 -2°; C2-C3-C4-C5 -145°; C4-C5-C6-F7 -174°, 0.00
2: O1-C2-C3-C4 3°; C2-C3-C4-C5 162°; C4-C5-C6-F7 -83°, 0.09
3: O1-C2-C3-C4 133°; C2-C3-C4-C5 -137°; C4-C5-C6-F7 -54°, 1.66

C=C(C)[C@@H]1CC[C@H](C2CCC2)CC1:

1: C1-C2-C4-C5 -123°; C6-C7-C8-C9 -98°; C2 on C4 equatorial; C8 on C7 axial, 0.00
2: C1-C2-C4-C5 -130°; C6-C7-C8-C9 64°, 1.27
3: C1-C2-C4-C5 -111°; C6-C7-C8-C9 68°, 1.67
4: C1-C2-C4-C5 -106°; C6-C7-C8-C9 173°, 2.32
5: C1-C2-C4-C5 -130°; C6-C7-C8-C9 -63°, 2.52